**Hydration of the carbonyl group with O by substituent, computed (isolated molecules, 298.15 K, machine-learned potential, ±0.02 eV)**

substituent: molecule, product, reaction enthalpy (eV)
trifluoromethyl: O=C(O)CC(=O)C(F)(F)F, O=C(O)CC(O)(O)C(F)(F)F, -0.715
difluoromethyl: O=C(O)CC(=O)C(F)F, O=C(O)CC(O)(O)C(F)F, -0.610
methoxycarbonyl: COC(=O)C(=O)CC(=O)O, COC(=O)C(O)(O)CC(=O)O, -0.518
aminomethyl: NCC(=O)CC(=O)O, NCC(O)(O)CC(=O)O, -0.507
H: O=CCC(=O)O, O=C(O)CC(O)O, -0.482
oxiranyl: O=C(O)CC(=O)C1CO1, O=C(O)CC(O)(O)C1CO1, -0.467
fluoromethyl: O=C(O)CC(=O)CF, O=C(O)CC(O)(O)CF, -0.450
propargyl: C#CCC(=O)CC(=O)O, C#CCC(O)(O)CC(=O)O, -0.418
cyclobutyl: O=C(O)CC(=O)C1CCC1, O=C(O)CC(O)(O)C1CCC1, -0.399
4-nitrophenyl: O=C(O)CC(=O)c1ccc([N+](=O)[O-])cc1, O=C(O)CC(O)(O)c1ccc([N+](=O)[O-])cc1, -0.395
methyl: CC(=O)CC(=O)O, CC(O)(O)CC(=O)O, -0.395
ethyl: CCC(=O)CC(=O)O, CCC(O)(O)CC(=O)O, -0.369
tert-butyl: CC(C)(C)C(=O)CC(=O)O, CC(C)(C)C(O)(O)CC(=O)O, -0.351
4-fluorophenyl: O=C(O)CC(=O)c1ccc(F)cc1, O=C(O)CC(O)(O)c1ccc(F)cc1, -0.311
isopropenyl: C=C(C)C(=O)CC(=O)O, C=C(C)C(O)(O)CC(=O)O, -0.260
2-thienyl: O=C(O)CC(=O)c1cccs1, O=C(O)CC(O)(O)c1cccs1, -0.220
4-aminophenyl: Nc1ccc(C(=O)CC(=O)O)cc1, Nc1ccc(C(O)(O)CC(=O)O)cc1, -0.190